Reaction thermochemistry (computed, isolated molecules, 298.15 K, from a machine-learned potential, ±0.6 kcal/mol)

{"reaction": "O=[N+]([O-])c1sccc1CCO + O -> OCCc1ccsc1 + O[N+](=O)[O-]", "type": "reverse of the nitration of the aromatic ring with nitric acid", "heat_of_reaction_kcal_per_mol": 26.9}
{"reaction": "O=CCc1ccsc1 + [H][H] -> OCCc1ccsc1", "type": "reverse of the loss of hydrogen from the alcohol", "heat_of_reaction_kcal_per_mol": -18.1}
{"reaction": "CCc1ccsc1 + CO -> OCCc1ccsc1 + C", "type": "reverse of the exchange of groups with methane", "heat_of_reaction_kcal_per_mol": -6.5}
{"reaction": "O=[N+]([O-])c1cc(CCO)cs1 + O -> OCCc1ccsc1 + O[N+](=O)[O-]", "type": "reverse of the nitration of the aromatic ring with nitric acid", "heat_of_reaction_kcal_per_mol": 26.6}
{"reaction": "OC(Cl)Cc1ccsc1 + Cl -> OCCc1ccsc1 + ClCl", "type": "reverse of the chlorination of a saturated carbon", "heat_of_reaction_kcal_per_mol": 34.8}
{"reaction": "OCCc1cscc1Cl + Cl -> OCCc1ccsc1 + ClCl", "type": "reverse of the chlorination of the aromatic ring", "heat_of_reaction_kcal_per_mol": 29.0}
{"reaction": "CCO + Cc1ccsc1 -> OCCc1ccsc1 + C", "type": "reverse of the exchange of groups with methane", "heat_of_reaction_kcal_per_mol": -3.3}
{"reaction": "C=Cc1ccsc1 + O -> OCCc1ccsc1", "type": "reverse of the loss of water", "heat_of_reaction_kcal_per_mol": -6.6}
{"reaction": "NC(=O)C1(NO)C(O)C1Cl + Cl -> NC(=O)C1(NO)CC1O + ClCl", "type": "reverse of the chlorination of a saturated carbon", "heat_of_reaction_kcal_per_mol": 24.0}
{"reaction": "NC(=O)C(CCO)NO -> NC(=O)C1(NO)CC1O + [H][H]", "type": "reverse of the opening of the three-membered ring with hydrogen", "heat_of_reaction_kcal_per_mol": 30.2}
{"reaction": "N + O=C(O)C1(NO)CC1O -> NC(=O)C1(NO)CC1O + O", "type": "reverse of the hydrolysis of the C(=O)-N bond", "heat_of_reaction_kcal_per_mol": -5.6}
{"reaction": "NC(=O)C1(NO)CC1=O + [H][H] -> NC(=O)C1(NO)CC1O", "type": "reverse of the loss of hydrogen from the alcohol", "heat_of_reaction_kcal_per_mol": -34.8}
{"reaction": "CC1(NO)CC1O + NC=O -> NC(=O)C1(NO)CC1O + C", "type": "reverse of the exchange of groups with methane", "heat_of_reaction_kcal_per_mol": -12.4}
{"reaction": "NC(=O)C1(NO)CC1(O)Cl + Cl -> NC(=O)C1(NO)CC1O + ClCl", "type": "reverse of the chlorination of a saturated carbon", "heat_of_reaction_kcal_per_mol": 28.2}
{"reaction": "CC(CO)(NO)C(N)=O -> NC(=O)C1(NO)CC1O + [H][H]", "type": "reverse of the opening of the three-membered ring with hydrogen", "heat_of_reaction_kcal_per_mol": 35.2}
{"reaction": "NC(=O)C1(NO)C=C1 + O -> NC(=O)C1(NO)CC1O", "type": "reverse of the loss of water", "heat_of_reaction_kcal_per_mol": -35.1}